A distorted molecule: computed positions (Å) and forces (eV/Å, ±0.009); atoms in the order of the SMILES, hydrogens last

CC(C)/C=C/[C@@H](C=O)c1ccc([N+](=O)[O-])cc1:

Energy above the relaxed shape: 2.15 eV

atom x y z Fx Fy Fz
C1 -2.46 -2.87 -0.27 -1.71 2.35 2.50
C2 -1.30 -2.45 -1.06 1.66 -0.12 -1.62
C3 -1.69 -1.89 -2.48 0.84 1.24 1.30
C4 -0.50 -1.40 -0.31 6.03 -6.09 -0.34
C5 0.83 -1.63 0.10 -4.91 -4.30 -3.73
C6 1.70 -0.75 0.73 1.64 2.72 4.96
C7 3.09 -0.75 0.24 3.23 0.22 -1.89
O8 3.52 -1.37 -0.75 -1.19 1.11 2.20
C9 1.18 0.71 0.86 0.78 -1.95 -1.51
C10 0.61 1.16 2.00 -0.27 0.88 1.03
C11 0.09 2.44 2.07 -0.83 3.25 -2.00
C12 0.18 3.26 0.85 0.91 -1.88 0.84
N13 -0.31 4.67 0.87 0.16 -2.30 1.72
O14 -0.22 5.28 -0.15 -0.02 1.24 -1.36
O15 -0.75 5.06 1.94 -0.09 0.45 -0.22
C16 0.81 2.75 -0.35 -3.16 3.52 2.64
C17 1.19 1.48 -0.30 1.75 -1.93 -1.56
H18 -2.23 -3.21 0.77 0.03 -0.18 -0.99
H19 -3.18 -3.49 -0.74 -0.32 -1.17 -0.64
H20 -3.08 -1.93 -0.06 0.63 -0.87 -0.20
H21 -0.64 -3.33 -1.26 -0.29 0.72 0.33
H22 -0.74 -1.63 -3.05 -1.39 -0.40 0.53
H23 -2.30 -0.97 -2.31 0.55 -0.48 -0.34
H24 -2.34 -2.58 -2.99 -0.02 -0.46 -0.48
H25 -0.87 -0.54 -0.07 -2.63 5.07 1.11
H26 1.27 -2.69 -0.15 -0.82 2.05 0.44
H27 1.86 -1.09 1.88 -0.28 0.54 -2.08
H28 3.85 -0.06 0.82 -1.39 -1.14 -0.73
H29 0.63 0.56 2.88 -0.13 -0.47 0.46
H30 -0.44 2.94 2.93 0.87 -1.00 -0.87
H31 0.70 3.38 -1.22 0.52 -0.17 -0.21
H32 1.62 1.12 -1.25 -0.15 -0.46 0.69